Heart of single atoms of C, C20, calculated:

Start (Å):
C (-0.13, 1.49, 0.05); C (0.76, 2.82, -0.01); C (1.95, 3.51, 0.02); C (3.26, 3.38, 0.00); C (4.38, 2.52, 0.06); C (4.72, 1.21, -0.08); C (4.43, -0.22, -0.08); C (3.37, -1.20, -0.07); C (2.29, -2.42, -0.04); C (1.21, -3.43, -0.01); C (0.16, -4.51, 0.06); C (-1.28, -3.30, 0.12); C (-2.36, -2.36, 0.04); C (-3.44, -1.33, 0.13); C (-4.30, -0.24, -0.06); C (-4.86, 1.10, -0.00); C (-4.38, 2.49, -0.02); C (-3.32, 3.43, -0.11); C (-1.78, 3.67, 0.01); C (-0.67, 2.87, -0.06)

Relaxed: C20
Energy released: 20.5 eV, ±2%

Relaxed positions (Å):
C (0.03, 4.07, 2.02); C (1.24, 3.88, 1.97); C (2.44, 3.31, 1.72); C (3.31, 2.54, 1.33); C (3.92, 1.48, 0.76); C (4.12, 0.42, 0.17); C (3.91, -0.74, -0.49); C (3.35, -1.68, -1.05); C (2.40, -2.50, -1.55); C (1.31, -2.96, -1.86); C (-0.03, -3.12, -2.02); C (-1.24, -2.93, -1.97); C (-2.44, -2.37, -1.72); C (-3.31, -1.60, -1.33); C (-3.93, -0.53, -0.76); C (-4.12, 0.53, -0.18); C (-3.91, 1.69, 0.48); C (-3.35, 2.63, 1.04); C (-2.40, 3.45, 1.54); C (-1.31, 3.91, 1.86)